Computed bond dissociation enthalpies (isolated molecules, 298.15 K, ±0.5 kcal/mol):

N#CCOCN

| bond | radicals formed | bond dissociation enthalpy (kcal/mol) |
| --- | --- | --- |
| C-O | [CH2]C#N + NC[O] | 74.9 |
| C-O | N#CC[O] + [CH2]N | 86.6 |
| C-H | N#C[CH]OCN + hydrogen atom, [H] | 87.6 |
| C-N | [CH2]OCC#N + amino radical, [NH2] | 89.8 |
| C-H | N#CCO[CH]N + hydrogen atom, [H] | 95.6 |
| N-H | N#CCOC[NH] + hydrogen atom, [H] | 101.8 |
| C-C | [C]#N + [CH2]OCN | 113.5 |

N#CCOC[N+](=O)[O-]

| bond | radicals formed | bond dissociation enthalpy (kcal/mol) |
| --- | --- | --- |
| C-N | [CH2]OCC#N + O=[N+][O-] | 58.5 |
| C-O | [CH2]C#N + [O]C[N+](=O)[O-] | 75.1 |
| C-O | N#CC[O] + [CH2][N+](=O)[O-] | 87.3 |
| C-H | N#C[CH]OC[N+](=O)[O-] + hydrogen atom, [H] | 90.3 |
| C-H | N#CCO[CH][N+](=O)[O-] + hydrogen atom, [H] | 96.5 |
| C-C | [C]#N + [CH2]OC[N+](=O)[O-] | 114.5 |

NC(=O)COCC(=O)O

| bond | radicals formed | bond dissociation enthalpy (kcal/mol) |
| --- | --- | --- |
| C-O | NC(=O)C[O] + [CH2]C(=O)O | 79.0 |
| C-O | [CH2]C(N)=O + [O]CC(=O)O | 84.0 |
| C-C | N[C]=O + [CH2]OCC(=O)O | 85.8 |
| C-C | [CH2]OCC(N)=O + O=[C]O | 87.6 |
| C-H | NC(=O)CO[CH]C(=O)O + hydrogen atom, [H] | 88.5 |
| C-H | NC(=O)[CH]OCC(=O)O + hydrogen atom, [H] | 90.9 |
| C-N | amino radical, [NH2] + O=[C]COCC(=O)O | 100.6 |
| C-O | NC(=O)COC[C]=O + hydroxyl radical, [OH] | 109.1 |
| O-H | NC(=O)COCC([O])=O + hydrogen atom, [H] | 111.6 |
| N-H | [NH]C(=O)COCC(=O)O + hydrogen atom, [H] | 116.2 |

NC(=O)COCC=O

| bond | radicals formed | bond dissociation enthalpy (kcal/mol) |
| --- | --- | --- |
| C-O | NC(=O)C[O] + [CH2]C=O | 75.9 |
| C-C | [CH2]OCC(N)=O + formyl radical, [CH]=O | 78.5 |
| C-O | [CH2]C(N)=O + [O]CC=O | 82.7 |
| C-H | NC(=O)CO[CH]C=O + hydrogen atom, [H] | 84.1 |
| C-C | N[C]=O + [CH2]OCC=O | 84.5 |
| C-H | NC(=O)COC[C]=O + hydrogen atom, [H] | 89.2 |
| C-H | NC(=O)[CH]OCC=O + hydrogen atom, [H] | 90.2 |
| C-N | amino radical, [NH2] + O=[C]COCC=O | 100.6 |
| N-H | [NH]C(=O)COCC=O + hydrogen atom, [H] | 115.7 |

NC(=O)COCS

| bond | radicals formed | bond dissociation enthalpy (kcal/mol) |
| --- | --- | --- |
| C-S | [CH2]OCC(N)=O + sulfanyl radical, [SH] | 72.6 |
| C-O | NC(=O)C[O] + [CH2]S | 79.6 |
| C-O | [CH2]C(N)=O + [O]CS | 82.7 |
| C-C | N[C]=O + [CH2]OCS | 85.2 |
| S-H | NC(=O)COC[S] + hydrogen atom, [H] | 87.3 |
| C-H | NC(=O)[CH]OCS + hydrogen atom, [H] | 90.3 |
| C-H | NC(=O)CO[CH]S + hydrogen atom, [H] | 94.4 |
| C-N | amino radical, [NH2] + O=[C]COCS | 100.3 |
| N-H | [NH]C(=O)COCS + hydrogen atom, [H] | 115.8 |

NC(=O)COC[N+](=O)[O-]

| bond | radicals formed | bond dissociation enthalpy (kcal/mol) |
| --- | --- | --- |
| C-N | [CH2]OCC(N)=O + O=[N+][O-] | 58.0 |
| C-O | [CH2]C(N)=O + [O]C[N+](=O)[O-] | 83.4 |
| C-O | NC(=O)C[O] + [CH2][N+](=O)[O-] | 85.0 |
| C-C | N[C]=O + [CH2]OC[N+](=O)[O-] | 86.0 |
| C-H | NC(=O)[CH]OC[N+](=O)[O-] + hydrogen atom, [H] | 92.6 |
| C-H | NC(=O)CO[CH][N+](=O)[O-] + hydrogen atom, [H] | 93.6 |
| C-N | amino radical, [NH2] + O=[C]COC[N+](=O)[O-] | 100.6 |
| N-H | [NH]C(=O)COC[N+](=O)[O-] + hydrogen atom, [H] | 114.1 |